Tautomers (calculated, gas phase, 298.15 K, ±3 kJ/mol)

| tautomer A | tautomer B | ΔH (A to B) (kJ/mol) | ΔG (A to B) (kJ/mol) |
| --- | --- | --- | --- |
| CN(C)CC(=O)c1cccc(C2CC2)c1 | CN(C)C=C(O)c1cccc(C2CC2)c1 | 23 | 22 |